Effects of one substituent, computed (gas phase, 298.15 K, machine-learned potential, ±0.6 kcal/mol):

**Bond dissociation enthalpy**

| substituent | molecule | product | bond dissociation enthalpy (kcal/mol) |
| --- | --- | --- | --- |
| phenyl | COC(=O)CC(=O)c1ccccc1 | CO[C]=O + [CH2]C(=O)c1ccccc1 | 86.5 |
| chloromethyl | COC(=O)CC(=O)CCl | CO[C]=O + [CH2]C(=O)CCl | 86.5 |
| hydroxy | COC(=O)CC(=O)O | CO[C]=O + [CH2]C(=O)O | 87.7 |
| propargyl | C#CCC(=O)CC(=O)OC | C#CCC([CH2])=O + CO[C]=O | 86.6 |
| 2-hydroxyethyl | COC(=O)CC(=O)CCO | CO[C]=O + [CH2]C(=O)CCO | 86.1 |

| substituent | molecule | product | bond dissociation enthalpy (kcal/mol) |
| --- | --- | --- | --- |
| aminomethyl | CN(C)C1CC(=O)N(CN)C1 | CN(C)C1[CH]N(CN)C(=O)C1 + [H] | 93.4 |
| ethynyl | C#CN1CC(N(C)C)CC1=O | C#CN1[CH]C(N(C)C)CC1=O + [H] | 94.9 |
| vinyl | C=CN1CC(N(C)C)CC1=O | C=CN1[CH]C(N(C)C)CC1=O + [H] | 94.2 |
| methoxycarbonyl | COC(=O)N1CC(N(C)C)CC1=O | COC(=O)N1[CH]C(N(C)C)CC1=O + [H] | 96.3 |
| hydroxy | CN(C)C1CC(=O)N(O)C1 | CN(C)C1[CH]N(O)C(=O)C1 + [H] | 93.5 |

**Deprotonation enthalpy**

| substituent | molecule | product | deprotonation enthalpy (kcal/mol) |
| --- | --- | --- | --- |
| methoxycarbonyl | COC(=O)CN(C)C(=O)C[N+](=O)[O-] | COC(=O)[CH-]N(C)C(=O)C[N+](=O)[O-] | 343.5 |
| cyano | CN(CC#N)C(=O)C[N+](=O)[O-] | CN([CH-]C#N)C(=O)C[N+](=O)[O-] | 343.7 |
| acetyl | CC(=O)CN(C)C(=O)C[N+](=O)[O-] | CC(=O)[CH-]N(C)C(=O)C[N+](=O)[O-] | 349.1 |
| methylsulfonyl | CN(CS(C)(=O)=O)C(=O)C[N+](=O)[O-] | CN([CH-]S(C)(=O)=O)C(=O)C[N+](=O)[O-] | 344.1 |
| carboxy | CN(CC(=O)O)C(=O)C[N+](=O)[O-] | CN([CH-]C(=O)O)C(=O)C[N+](=O)[O-] | 340.2 |